Computed positions (bohr), molecules relaxed and distorted. Atoms in the order of the SMILES, hydrogens last

CC(=O)NCSC(=O)Cc1ccc([N+](=O)[O-])cc1

Relaxed:
30
positions
C -4.272 2.182 5.075
C -1.669 1.620 6.079
O -0.348 3.208 7.084
N -0.867 -0.823 5.781
C 1.691 -1.473 6.319
S 3.885 -0.686 3.775
C 2.732 -2.844 1.524
O 1.019 -4.306 1.930
C 3.986 -2.612 -1.047
C 2.248 -1.202 -2.806
C 2.662 1.344 -3.336
C 1.021 2.673 -4.897
C -1.041 1.410 -5.897
N -2.788 2.798 -7.545
O -4.614 1.649 -8.373
O -2.312 5.014 -7.986
C -1.515 -1.119 -5.398
C 0.146 -2.418 -3.842
H -4.077 3.136 3.261
H -5.214 3.464 6.370
H -5.405 0.486 4.817
H -1.817 -1.982 4.613
H 2.344 -0.404 7.943
H 1.846 -3.490 6.656
H 4.318 -4.524 -1.734
H 5.788 -1.636 -0.876
H 4.276 2.299 -2.524
H 1.314 4.640 -5.335
H -3.146 -2.020 -6.219
H -0.193 -4.386 -3.411

0.0215 hartree higher:
30
positions
C -4.278 2.186 5.061
C -1.577 1.578 5.993
O -0.349 3.210 7.017
N -0.884 -0.837 5.777
C 1.672 -1.500 6.289
S 3.919 -0.673 3.723
C 2.709 -2.880 1.521
O 0.973 -4.268 1.866
C 3.950 -2.613 -1.030
C 2.268 -1.270 -2.829
C 2.671 1.340 -3.380
C 1.050 2.629 -4.833
C -1.002 1.452 -5.903
N -2.776 2.750 -7.539
O -4.622 1.566 -8.350
O -2.285 5.028 -7.952
C -1.544 -1.071 -5.349
C 0.065 -2.376 -3.874
H -4.043 3.045 3.117
H -5.192 3.519 6.399
H -5.471 0.477 4.780
H -1.823 -1.967 4.593
H 2.334 -0.461 8.020
H 1.866 -3.509 6.645
H 4.294 -4.572 -1.686
H 5.816 -1.662 -0.910
H 4.300 2.296 -2.524
H 1.332 4.734 -5.292
H -3.117 -1.965 -6.174
H -0.221 -4.370 -3.476

COC/C=C\OCC(N)=O

Relaxed:
21
positions
C -2.328 3.224 3.539
O -0.603 1.326 2.805
C -1.688 -1.128 3.056
C 0.160 -3.035 2.099
C 0.653 -3.254 -0.360
O -0.651 -1.872 -2.090
C 0.684 -1.329 -4.345
C 2.428 0.949 -4.165
N 2.352 2.248 -1.981
O 3.751 1.491 -5.968
H -1.393 5.033 3.293
H -4.033 3.168 2.372
H -2.871 3.002 5.521
H -3.442 -1.198 1.963
H -2.148 -1.472 5.041
H 1.190 -4.215 3.405
H 2.061 -4.538 -1.119
H 1.816 -2.943 -4.952
H -0.715 -0.937 -5.797
H 1.259 1.742 -0.499
H 3.518 3.735 -1.820

0.0298 hartree higher:
21
positions
C -2.382 3.170 3.542
O -0.647 1.369 2.853
C -1.746 -1.173 3.113
C 0.126 -3.101 2.154
C 0.573 -3.254 -0.414
O -0.662 -1.879 -2.077
C 0.665 -1.170 -4.409
C 2.412 1.012 -4.050
N 2.298 2.221 -2.016
O 3.697 1.468 -5.969
H -1.374 4.990 3.294
H -4.002 3.328 2.220
H -2.997 2.947 5.504
H -3.476 -1.161 1.957
H -2.160 -1.482 5.175
H 1.084 -4.290 3.580
H 1.976 -4.443 -1.101
H 1.841 -2.795 -4.948
H -0.771 -0.955 -5.938
H 1.190 1.759 -0.541
H 3.633 3.735 -1.804

[SiH3]/C=C\C=C\CCl

0.0962 hartree higher:
16
positions
Si 4.276 2.016 2.556
C 1.438 0.315 3.738
C -0.480 -0.625 2.352
C -1.151 -0.732 -0.068
C -2.669 -1.392 -1.660
C -2.896 -1.218 -4.450
Cl -5.641 0.588 -5.312
H 3.816 4.765 2.420
H 6.385 1.563 4.322
H 5.018 1.126 0.017
H 1.304 0.052 5.769
H -2.025 -1.586 3.299
H 0.796 0.501 -1.405
H -4.197 -2.321 -0.662
H -1.276 -0.279 -5.286
H -3.153 -3.059 -5.324

Relaxed:
16
positions
Si 4.276 2.016 2.556
C 1.438 0.315 3.738
C -0.480 -0.625 2.352
C -0.701 -0.448 -0.376
C -2.669 -1.392 -1.660
C -2.896 -1.218 -4.450
Cl -5.641 0.588 -5.312
H 3.816 4.765 2.420
H 6.385 1.563 4.322
H 5.018 1.126 0.017
H 1.304 0.052 5.769
H -2.025 -1.586 3.299
H 0.796 0.501 -1.405
H -4.197 -2.321 -0.662
H -1.276 -0.279 -5.286
H -3.153 -3.059 -5.324

O=C(/C=C\C(F)(F)F)CCF

0.0447 hartree higher:
17
positions
O -0.632 -1.433 -3.839
C -0.110 -0.625 -1.957
C 2.540 -1.089 -0.926
C 3.091 -1.858 1.534
C 1.281 -2.392 3.543
F 1.037 -0.532 5.155
F 2.173 -4.288 4.892
F -0.895 -3.011 2.529
C -1.973 1.294 -0.600
C -2.521 3.263 -2.303
F -0.270 4.730 -2.726
H 3.977 -0.577 -2.205
H 5.238 -2.088 1.848
H -3.657 0.064 -0.259
H -1.358 1.812 1.247
H -3.150 2.635 -4.278
H -3.947 4.469 -1.437

Relaxed:
17
positions
O -0.605 -1.551 -3.985
C -0.117 -0.615 -1.956
C 2.468 -1.004 -0.873
C 3.094 -1.783 1.437
C 1.283 -2.458 3.497
F 0.984 -0.554 5.143
F 2.139 -4.437 4.806
F -1.013 -3.061 2.631
C -2.001 1.098 -0.638
C -2.592 3.323 -2.324
F -0.405 4.741 -2.659
H 3.969 -0.688 -2.228
H 5.054 -2.032 1.954
H -3.731 0.021 -0.332
H -1.303 1.758 1.178
H -3.219 2.694 -4.178
H -4.007 4.549 -1.473